Conformers, computed (gas phase, atoms numbered as in the SMILES, hydrogens last, ±0.1 kcal/mol)

CC(C)(C)C1CCN(CN)CC1

| conformer | shape | energy above the lowest (kcal/mol) |
| --- | --- | --- |
| 1 | C1-C2-C5-C6 61°; C7-N8-C9-N10 71°; N8-C9-N10-H29 -70°; C2 on C5 equatorial; C9 on N8 equatorial | 0.00 |
| 2 | C1-C2-C5-C6 58°; C7-N8-C9-N10 -63°; N8-C9-N10-H29 -60°; C2 on C5 equatorial; C9 on N8 equatorial | 0.23 |
| 3 | C1-C2-C5-C6 -62°; C7-N8-C9-N10 68°; N8-C9-N10-H29 69°; C2 on C5 equatorial; C9 on N8 equatorial | 0.59 |
| 4 | C1-C2-C5-C6 175°; C7-N8-C9-N10 -64°; N8-C9-N10-H29 87°; C2 on C5 equatorial; C9 on N8 equatorial | 1.37 |
| 5 | C1-C2-C5-C6 -57°; C7-N8-C9-N10 73°; N8-C9-N10-H29 -73°; C2 on C5 equatorial; C9 on N8 axial | 2.86 |

C=CCCBC(=O)OC

| conformer | shape | energy above the lowest (kcal/mol) |
| --- | --- | --- |
| 1 | C1-C2-C3-C4 -121°; C2-C3-C4-B5 68°; C3-C4-B5-C6 -3°; C4-B5-C6-O7 72°; B5-C6-O8-C9 178° | 0.00 |
| 2 | C1-C2-C3-C4 119°; C2-C3-C4-B5 176°; C3-C4-B5-C6 -8°; C4-B5-C6-O7 90°; B5-C6-O8-C9 179° | 0.43 |
| 3 | C1-C2-C3-C4 -117°; C2-C3-C4-B5 -175°; C3-C4-B5-C6 -176°; C4-B5-C6-O7 -86°; B5-C6-O8-C9 180° | 0.95 |
| 4 | C1-C2-C3-C4 119°; C2-C3-C4-B5 67°; C3-C4-B5-C6 -170°; C4-B5-C6-O7 -84°; B5-C6-O8-C9 179° | 0.97 |
| 5 | C1-C2-C3-C4 120°; C2-C3-C4-B5 68°; C3-C4-B5-C6 -156°; C4-B5-C6-O7 94°; B5-C6-O8-C9 179° | 1.00 |

CNC[C@@H](C)C#Cc1nnn(C(=O)OC)n1

| conformer | shape | energy above the lowest (kcal/mol) |
| --- | --- | --- |
| 1 | C1-N2-C3-C4 179°; N2-C3-C4-C5 176°; N10-N11-C12-O13 180°; N11-C12-O14-C15 180° | 0.00 |
| 2 | C1-N2-C3-C4 179°; N2-C3-C4-C5 -63°; N10-N11-C12-O13 -179°; N11-C12-O14-C15 180° | 0.37 |
| 3 | C1-N2-C3-C4 180°; N2-C3-C4-C5 -62°; N10-N11-C12-O13 1°; N11-C12-O14-C15 180° | 0.76 |
| 4 | C1-N2-C3-C4 174°; N2-C3-C4-C5 62°; N10-N11-C12-O13 -180°; N11-C12-O14-C15 -180° | 1.22 |
| 5 | C1-N2-C3-C4 -177°; N2-C3-C4-C5 64°; N10-N11-C12-O13 0°; N11-C12-O14-C15 180° | 1.33 |

O=C(O)/C=C(/O)CO

| conformer | shape | energy above the lowest (kcal/mol) |
| --- | --- | --- |
| 1 | O1-C2-O3-H9 0°; O1-C2-C4-C5 1°; C4-C5-O6-H11 -180°; C4-C5-C7-O8 176°; C5-C7-O8-H14 -109°; hydrogen bond O6-H···O8 1.87 Å | 0.00 |
| 2 | O1-C2-O3-H9 0°; O1-C2-C4-C5 0°; C4-C5-O6-H11 180°; C4-C5-C7-O8 -178°; C5-C7-O8-H14 -177°; hydrogen bond O6-H···O8 1.85 Å | 0.06 |
| 3 | O1-C2-O3-H9 -1°; O1-C2-C4-C5 -5°; C4-C5-O6-H11 1°; C4-C5-C7-O8 63°; C5-C7-O8-H14 -73°; hydrogen bond O8-H···O1 1.93 Å | 1.29 |
| 4 | O1-C2-O3-H9 0°; O1-C2-C4-C5 -179°; C4-C5-O6-H11 -180°; C4-C5-C7-O8 179°; C5-C7-O8-H14 179°; hydrogen bond O6-H···O8 1.84 Å | 2.78 |
| 5 | O1-C2-O3-H9 0°; O1-C2-C4-C5 7°; C4-C5-O6-H11 -2°; C4-C5-C7-O8 136°; C5-C7-O8-H14 52° | 3.86 |

O=C(O)/C=C(\O)CO

| conformer | shape | energy above the lowest (kcal/mol) |
| --- | --- | --- |
| 1 | O1-C2-O3-H9 0°; O1-C2-C4-C5 0°; C4-C5-O6-H11 1°; C4-C5-C7-O8 6°; C5-C7-O8-H14 71°; hydrogen bond O6-H···O1 1.72 Å | 0.00 |
| 2 | O1-C2-O3-H9 0°; O1-C2-C4-C5 1°; C4-C5-O6-H11 -1°; C4-C5-C7-O8 130°; C5-C7-O8-H14 50°; hydrogen bond O6-H···O1 1.72 Å | 0.11 |
| 3 | O1-C2-O3-H9 0°; O1-C2-C4-C5 0°; C4-C5-O6-H11 0°; C4-C5-C7-O8 0°; C5-C7-O8-H14 -180°; hydrogen bond O6-H···O1 1.72 Å | 0.47 |
| 4 | O1-C2-O3-H9 -180°; O1-C2-C4-C5 0°; C4-C5-O6-H11 0°; C4-C5-C7-O8 1°; C5-C7-O8-H14 -177°; hydrogen bond O6-H···O1 1.69 Å | 4.36 |
| 5 | O1-C2-O3-H9 -180°; O1-C2-C4-C5 1°; C4-C5-O6-H11 0°; C4-C5-C7-O8 128°; C5-C7-O8-H14 52°; hydrogen bond O6-H···O1 1.69 Å | 4.63 |

CCOc1cc(C(C)(C)Cc2nocc2CO)c(N(C)CN)o1

| conformer | shape | energy above the lowest (kcal/mol) |
| --- | --- | --- |
| 1 | C1-C2-O3-C4 -179°; C2-O3-C4-C5 0°; C5-C6-C7-C8 119°; C6-C7-C10-C11 58°; C7-C10-C11-N12 10°; hydrogen bond N22-H···O17 2.28 Å | 0.00 |
| 2 | C1-C2-O3-C4 172°; C2-O3-C4-C5 -146°; C5-C6-C7-C8 156°; C6-C7-C10-C11 58°; C7-C10-C11-N12 90°; hydrogen bond N22-H···O17 2.22 Å | 0.42 |
| 3 | C1-C2-O3-C4 179°; C2-O3-C4-C5 1°; C5-C6-C7-C8 152°; C6-C7-C10-C11 61°; C7-C10-C11-N12 90° | 1.39 |
| 4 | C1-C2-O3-C4 -179°; C2-O3-C4-C5 -2°; C5-C6-C7-C8 -160°; C6-C7-C10-C11 64°; C7-C10-C11-N12 89° | 1.55 |
| 5 | C1-C2-O3-C4 80°; C2-O3-C4-C5 4°; C5-C6-C7-C8 -2°; C6-C7-C10-C11 -170°; C7-C10-C11-N12 -69° | 3.06 |